Enthalpies of homolysis (calculated, isolated molecules, 298.15 K, ±0.5 kcal/mol)

**CC(C)(C)c1ccc2ccc(Cl)nc2c1**

bond	radicals formed	enthalpy of homolysis (kcal/mol)
C-C	methyl radical, [CH3] + C[C](C)c1ccc2ccc(Cl)nc2c1	74.5
C-Cl	CC(C)(C)c1ccc2cc[c]nc2c1 + chlorine atom, [Cl]	91.7
C-C	tert-butyl radical, C[C](C)C + Clc1ccc2cc[c]cc2n1	98.6
C-H	[CH2]C(C)(C)c1ccc2ccc(Cl)nc2c1 + hydrogen atom, [H]	101.8
C-H	CC(C)(C)c1[c]cc2ccc(Cl)nc2c1 + hydrogen atom, [H]	111.7
C-H	CC(C)(C)c1c[c]c2ccc(Cl)nc2c1 + hydrogen atom, [H]	112.8
C-H	CC(C)(C)c1ccc2[c]cc(Cl)nc2c1 + hydrogen atom, [H]	112.8
C-H	CC(C)(C)c1ccc2c[c]c(Cl)nc2c1 + hydrogen atom, [H]	113.8
C-H	CC(C)(C)c1[c]c2nc(Cl)ccc2cc1 + hydrogen atom, [H]	113.9

**C#CC(N)C(=O)NCC**

bond	radicals formed	enthalpy of homolysis (kcal/mol)
C-C	C#C[CH]N + CCN[C]=O	69.5
C-N	C#C[CH]C(=O)NCC + amino radical, [NH2]	71.0
C-H	C#C[C](N)C(=O)NCC + hydrogen atom, [H]	71.8
C-C	C#CC(N)C(=O)N[CH2] + methyl radical, [CH3]	83.8
C-H	C#CC(N)C(=O)N[CH]C + hydrogen atom, [H]	93.1
C-N	C#CC(N)C([NH])=O + ethyl radical, [CH2]C	97.8
C-N	C#CC(N)[C]=O + CC[NH]	99.3
N-H	C#CC([NH])C(=O)NCC + hydrogen atom, [H]	101.7
C-H	C#CC(N)C(=O)NC[CH2] + hydrogen atom, [H]	102.4
N-H	C#CC(N)C(=O)[N]CC + hydrogen atom, [H]	108.3
C-C	[C]#C + CCNC(=O)[CH]N	109.8
C-H	[C]#CC(N)C(=O)NCC + hydrogen atom, [H]	133.2